Computed conformers (isolated molecules, atoms numbered as in the SMILES, hydrogens last, ±0.4 kJ/mol)

**C=CCBCC**

conformer: shape | energy above the lowest (kJ/mol)
1: C1-C2-C3-B4 -86°; C2-C3-B4-C5 102°; C3-B4-C5-C6 -150° | 0.00
2: C1-C2-C3-B4 -124°; C2-C3-B4-C5 156°; C3-B4-C5-C6 0° | 0.03
3: C1-C2-C3-B4 -78°; C2-C3-B4-C5 -85°; C3-B4-C5-C6 145° | 0.42
4: C1-C2-C3-B4 180°; C2-C3-B4-C5 -180°; C3-B4-C5-C6 0° | 9.44

17
C=CCBCC conformer 1, 0.00 kJ/mol
C 2.0252 -1.1190 0.2575
C 1.2574 -0.8096 1.3064
C -0.2285 -1.0604 1.3718
B -0.6655 0.2696 0.6670
C -1.1142 0.3091 -0.8280
C -0.8277 1.6030 -1.5879
H 1.6208 -1.6424 -0.5990
H 3.0773 -0.8744 0.2415
H 1.6957 -0.2671 2.1353
H -0.4910 -1.9584 0.8148
H -0.5471 -1.1557 2.4074
H -0.6053 1.2888 1.2928
H -2.2042 0.1592 -0.7657
H -0.7483 -0.5601 -1.3800
H -1.2337 2.4627 -1.0557
H -1.2567 1.5935 -2.5893
H 0.2457 1.7612 -1.6888

17
C=CCBCC conformer 2, 0.03 kJ/mol
C -0.7271 -2.5045 -1.5986
C -0.1268 -2.1251 -0.4709
C -0.3411 -0.8082 0.2035
B 0.9492 0.0418 0.4506
C 0.9486 1.5953 0.6113
C -0.3865 2.3283 0.5217
H -1.4477 -1.8655 -2.0921
H -0.5142 -3.4597 -2.0554
H 0.5948 -2.7908 -0.0092
H -1.1411 -0.2442 -0.2800
H -0.6925 -0.9836 1.2364
H 1.9918 -0.5339 0.5762
H 1.4538 1.8250 1.5571
H 1.6489 1.9782 -0.1429
H -0.8550 2.1778 -0.4507
H -1.0859 1.9677 1.2762
H -0.2694 3.4014 0.6668

17
C=CCBCC conformer 3, 0.42 kJ/mol
C -0.1167 -2.4227 0.2047
C 0.1683 -1.5597 -0.7774
C 1.4030 -0.6927 -0.8041
B 0.7915 0.3059 0.2369
C -0.1484 1.4837 -0.1832
C -1.2674 1.8293 0.7989
H 0.5846 -2.6106 1.0068
H -1.0452 -2.9748 0.2120
H -0.5739 -1.3788 -1.5453
H 2.2774 -1.2385 -0.4611
H 1.5670 -0.2917 -1.8013
H 1.0260 0.1217 1.3955
H 0.5394 2.3407 -0.2567
H -0.5428 1.3542 -1.1942
H -1.9838 1.0114 0.8726
H -0.8656 1.9996 1.7971
H -1.8133 2.7229 0.4987

17
C=CCBCC conformer 4, 9.44 kJ/mol
C 2.6305 1.2896 1.3726
C 2.0715 0.3814 0.5735
C 0.5947 0.2734 0.3005
B 0.1064 -0.8528 -0.6647
C -1.4000 -1.0578 -1.0248
C -2.4241 -0.1104 -0.4070
H 3.6992 1.3180 1.5285
H 2.0334 2.0287 1.8917
H 2.7135 -0.3376 0.0761
H 0.0389 0.1624 1.2413
H 0.2107 1.2235 -0.0958
H 0.9034 -1.5973 -1.1617
H -1.6436 -2.0995 -0.7802
H -1.4696 -1.0395 -2.1198
H -3.4380 -0.3426 -0.7300
H -2.2210 0.9248 -0.6816
H -2.4059 -0.1643 0.6816

**NC[C@H](O)[C@H](O)Cl**

1: H8-N1-C2-C3 164°; N1-C2-C3-O4 61°; C2-C3-O4-H13 -93°; C2-C3-C5-O6 64°; C3-C5-O6-H15 -43°; hydrogen bond O4-H···O6 2.27 Å; hydrogen bond O6-H···N1 1.88 Å | 0.00
2: H8-N1-C2-C3 86°; N1-C2-C3-O4 34°; C2-C3-O4-H13 -24°; C2-C3-C5-O6 170°; C3-C5-O6-H15 -39°; hydrogen bond O4-H···N1 1.97 Å; hydrogen bond O6-H···O4 2.09 Å | 1.92
3: H8-N1-C2-C3 161°; N1-C2-C3-O4 -54°; C2-C3-O4-H13 35°; C2-C3-C5-O6 173°; C3-C5-O6-H15 -44°; hydrogen bond O4-H···N1 2.16 Å; hydrogen bond O6-H···O4 2.14 Å | 8.95
4: H8-N1-C2-C3 174°; N1-C2-C3-O4 57°; C2-C3-O4-H13 84°; C2-C3-C5-O6 56°; C3-C5-O6-H15 -34°; hydrogen bond O6-H···N1 1.85 Å | 10.10
5: H8-N1-C2-C3 80°; N1-C2-C3-O4 -175°; C2-C3-O4-H13 -65°; C2-C3-C5-O6 -176°; C3-C5-O6-H15 -41°; hydrogen bond O6-H···O4 2.28 Å | 10.57

15
NC[C@H](O)[C@H](O)Cl conformer 1, 0.00 kJ/mol
N 0.7083 1.2271 -0.8400
C 1.1236 -0.1082 -0.3845
C -0.0941 -0.9259 0.0197
O -0.9618 -1.1035 -1.0914
C -0.9069 -0.3057 1.1547
O -1.4664 0.8996 0.7977
Cl 0.1491 -0.1591 2.6252
H 1.4996 1.8542 -0.8628
H 0.3529 1.1679 -1.7858
H 1.7772 0.0092 0.4771
H 1.6638 -0.6665 -1.1521
H 0.2345 -1.9166 0.3321
H -1.6051 -0.3880 -1.0641
H -1.7055 -0.9749 1.4590
H -0.7693 1.3904 0.3151

15
NC[C@H](O)[C@H](O)Cl conformer 2, 1.92 kJ/mol
N 1.7145 -0.7606 -0.1967
C 1.1175 0.5619 -0.0290
C -0.3006 0.4277 0.5353
O -0.3837 -0.6688 1.4129
C -1.4160 0.3220 -0.5025
O -2.5994 -0.0139 0.0955
Cl -0.9901 -0.9014 -1.8003
H 1.4596 -1.1655 -1.0859
H 2.7200 -0.7128 -0.1406
H 1.7162 1.1022 0.7019
H 1.0910 1.1561 -0.9461
H -0.5442 1.3271 1.1072
H 0.3353 -1.2584 1.1261
H -1.5473 1.2480 -1.0539
H -2.3729 -0.6634 0.7762

15
NC[C@H](O)[C@H](O)Cl conformer 3, 8.95 kJ/mol
N -0.7493 0.2948 -1.9874
C -0.1141 -0.5528 -0.9776
C -0.2187 0.1697 0.3514
O 0.3112 1.4718 0.2501
C 0.4773 -0.5045 1.5210
O 0.4493 0.2989 2.6368
Cl 2.1861 -0.9408 1.0879
H -0.4578 0.0309 -2.9168
H -1.7562 0.2101 -1.9541
H 0.9372 -0.6594 -1.2339
H -0.5488 -1.5537 -0.8926
H -1.2773 0.2252 0.6443
H 0.0819 1.7704 -0.6395
H 0.0067 -1.4502 1.7704
H 0.6725 1.1896 2.3400

15
NC[C@H](O)[C@H](O)Cl conformer 4, 10.10 kJ/mol
N 0.9765 -0.4951 1.2740
C 1.1087 0.1725 -0.0240
C -0.2640 0.5985 -0.5226
O -0.8905 1.4529 0.4317
C -1.2319 -0.5634 -0.7382
O -1.4396 -1.3513 0.3516
Cl -0.5710 -1.5287 -2.1574
H 1.8641 -0.8679 1.5784
H 0.6643 0.1710 1.9691
H 1.7508 1.0592 0.0133
H 1.5444 -0.5274 -0.7345
H -0.1530 1.1070 -1.4818
H -0.5728 2.3456 0.2882
H -2.1868 -0.1956 -1.0991
H -0.5994 -1.3774 0.8514

**NC[C@H](O)[C@@H](O)Cl**

1: H8-N1-C2-C3 -80°; N1-C2-C3-O4 -50°; C2-C3-O4-H13 34°; C2-C3-C5-O6 73°; C3-C5-O6-H15 42°; hydrogen bond O4-H···N1 2.10 Å; hydrogen bond O6-H···O4 2.10 Å | 0.00
2: H8-N1-C2-C3 -88°; N1-C2-C3-O4 174°; C2-C3-O4-H13 172°; C2-C3-C5-O6 62°; C3-C5-O6-H15 42°; hydrogen bond O6-H···O4 2.28 Å | 2.92
3: H8-N1-C2-C3 -66°; N1-C2-C3-O4 61°; C2-C3-O4-H13 -171°; C2-C3-C5-O6 172°; C3-C5-O6-H15 -171° | 4.64
4: H8-N1-C2-C3 60°; N1-C2-C3-O4 50°; C2-C3-O4-H13 169°; C2-C3-C5-O6 68°; C3-C5-O6-H15 41°; hydrogen bond O6-H···O4 2.25 Å | 5.95
5: H8-N1-C2-C3 -151°; N1-C2-C3-O4 48°; C2-C3-O4-H13 -35°; C2-C3-C5-O6 168°; C3-C5-O6-H15 -27°; hydrogen bond O4-H···N1 2.09 Å; hydrogen bond O6-H···O4 2.07 Å | 6.76

15
NC[C@H](O)[C@@H](O)Cl conformer 1, 0.00 kJ/mol
N 1.1994 0.9896 1.4141
C 0.0455 0.9167 0.5188
C -0.1656 -0.5451 0.1406
O 1.0528 -1.0992 -0.3052
C -1.1547 -0.6627 -1.0093
O -0.5999 -0.2466 -2.1951
Cl -1.7296 -2.3795 -1.1166
H 0.9409 0.7416 2.3595
H 1.5812 1.9231 1.4431
H 0.2782 1.4777 -0.3855
H -0.8763 1.3218 0.9462
H -0.5493 -1.1021 1.0006
H 1.7318 -0.6518 0.2198
H -2.0532 -0.0808 -0.8272
H 0.2989 -0.6029 -2.2038

15
NC[C@H](O)[C@@H](O)Cl conformer 2, 2.92 kJ/mol
N -0.0981 -1.3877 -1.4296
C -0.9355 -0.5645 -0.5619
C -0.1682 -0.1658 0.6882
O -1.0003 0.7324 1.4019
C 1.1364 0.5352 0.3384
O 0.9302 1.7013 -0.3587
Cl 2.0095 0.8604 1.9085
H 0.4347 -0.8071 -2.0629
H -0.6697 -1.9892 -2.0036
H -1.7970 -1.1464 -0.2398
H -1.3134 0.3421 -1.0410
H 0.0625 -1.0566 1.2746
H -0.5817 0.9002 2.2518
H 1.8086 -0.0995 -0.2268
H 0.1821 2.1451 0.0608

15
NC[C@H](O)[C@@H](O)Cl conformer 3, 4.64 kJ/mol
N -1.3457 -0.6877 -1.1720
C -1.3119 -0.3120 0.2374
C -0.0520 0.4776 0.5236
O -0.1095 1.6403 -0.2840
C 1.2172 -0.2892 0.1887
O 2.2780 0.5993 0.3306
Cl 1.3970 -1.6771 1.3249
H -1.4285 0.1469 -1.7371
H -2.1527 -1.2633 -1.3634
H -1.3105 -1.2150 0.8447
H -2.1581 0.3067 0.5518
H -0.0109 0.7421 1.5848
H 0.7471 2.0718 -0.2237
H 1.1626 -0.7292 -0.8026
H 3.0780 0.1887 -0.0037

15
NC[C@H](O)[C@@H](O)Cl conformer 4, 5.95 kJ/mol
N 0.0730 -1.0898 -1.6889
C 1.0055 -0.3482 -0.8608
C 0.5290 0.0849 0.5268
O -0.0243 -1.0530 1.1675
C -0.5216 1.1861 0.4818
O -1.7147 0.7676 -0.0523
Cl -0.7627 1.7698 2.2010
H -0.7585 -0.5438 -1.8661
H -0.2188 -1.9291 -1.2065
H 1.3304 0.5414 -1.4032
H 1.8893 -0.9680 -0.7115
H 1.3912 0.4645 1.0801
H -0.1588 -0.8280 2.0931
H -0.1842 2.0624 -0.0621
H -1.8749 -0.1169 0.3009

**N#CC[C@H]1C=C(c2ccc([N+](=O)[O-])cc2)C1**

1: C2-C3-C4-C5 68°; C5-C6-C7-C8 -180°; C9-C10-N11-O12 179° | 0.00
2: C2-C3-C4-C5 -51°; C5-C6-C7-C8 1°; C9-C10-N11-O12 -180° | 0.38

**C#Cc1cccc(S(=O)(=O)c2nnns2)c1**

1: C6-C7-S8-O9 164°; C7-S8-C11-N12 56° | 0.00
2: C6-C7-S8-O9 167°; C7-S8-C11-N12 54° | 0.08
3: C6-C7-S8-O9 -150°; C7-S8-C11-N12 59° | 0.85
4: C6-C7-S8-O9 158°; C7-S8-C11-N12 3° | 2.65

**CC(=O)ON[C@H](CCl)C(=O)O**

1: C1-C2-O4-N5 -175°; C2-O4-N5-C6 -137°; O4-N5-C6-C7 49°; N5-C6-C7-Cl8 57°; N5-C6-C9-O10 158°; hydrogen bond N5-H···O3 2.02 Å | 0.00
2: C1-C2-O4-N5 179°; C2-O4-N5-C6 -133°; O4-N5-C6-C7 -173°; N5-C6-C7-Cl8 -67°; N5-C6-C9-O10 8°; hydrogen bond N5-H···O3 2.02 Å | 1.67
3: C1-C2-O4-N5 -180°; C2-O4-N5-C6 -88°; O4-N5-C6-C7 -78°; N5-C6-C7-Cl8 -66°; N5-C6-C9-O10 -11° | 8.60
4: C1-C2-O4-N5 176°; C2-O4-N5-C6 140°; O4-N5-C6-C7 -51°; N5-C6-C7-Cl8 -57°; N5-C6-C9-O10 -170° | 9.78
5: C1-C2-O4-N5 -178°; C2-O4-N5-C6 -137°; O4-N5-C6-C7 -176°; N5-C6-C7-Cl8 70°; N5-C6-C9-O10 22°; hydrogen bond N5-H···O3 2.03 Å | 9.99

19
CC(=O)ON[C@H](CCl)C(=O)O conformer 1, 0.00 kJ/mol
C 1.9002 -1.8613 -1.4279
C 1.5033 -1.2414 -0.1261
O 1.8003 -1.6258 0.9718
O 0.7562 -0.1265 -0.3365
N 0.4494 0.5647 0.8914
C -0.9479 0.9630 0.8086
C -1.9387 -0.1117 0.3999
Cl -1.8292 -1.4951 1.5167
C -1.0858 2.1776 -0.1138
O -2.1187 2.4668 -0.6488
O 0.0230 2.9103 -0.2351
H 1.9677 -2.9361 -1.2970
H 2.8836 -1.4817 -1.7005
H 1.1988 -1.6098 -2.2169
H 0.5828 -0.1441 1.6148
H -1.1921 1.3105 1.8164
H -2.9478 0.2798 0.4402
H -1.7322 -0.4795 -0.5991
H 0.7270 2.4401 0.2418

19
CC(=O)ON[C@H](CCl)C(=O)O conformer 2, 1.67 kJ/mol
C 1.2482 -3.0433 0.0763
C 1.4645 -1.5650 -0.0138
O 2.3598 -0.9474 0.4962
O 0.4898 -0.9834 -0.7504
N 0.6405 0.4465 -0.8352
C -0.6722 0.9881 -0.5547
C -0.6450 2.4882 -0.7890
Cl 0.4017 3.3070 0.4010
C -1.1837 0.6607 0.8398
O -0.5470 0.1319 1.7065
O -2.4664 1.0481 0.9817
H 0.8522 -3.2635 1.0660
H 2.2043 -3.5467 -0.0297
H 0.5474 -3.3897 -0.6760
H 1.2841 0.6697 -0.0713
H -1.3752 0.5648 -1.2748
H -1.6395 2.9077 -0.6858
H -0.2394 2.6960 -1.7733
H -2.7240 0.8304 1.8865

19
CC(=O)ON[C@H](CCl)C(=O)O conformer 3, 8.60 kJ/mol
C -0.4779 1.1519 -3.0858
C -0.8930 0.7869 -1.6947
O -1.5934 1.4345 -0.9635
O -0.3617 -0.4146 -1.3423
N -0.7149 -0.8384 -0.0181
C 0.2743 -0.2755 0.8906
C 1.5668 -1.0699 0.8536
Cl 1.3457 -2.7107 1.5031
C -0.3455 -0.2263 2.2709
O -1.5075 -0.4112 2.5034
O 0.5640 0.1001 3.2030
H 0.5562 1.4924 -3.0691
H -1.1141 1.9518 -3.4469
H -0.5372 0.2862 -3.7390
H -1.6063 -0.3876 0.1825
H 0.5160 0.7632 0.6279
H 1.9003 -1.1703 -0.1745
H 2.3311 -0.5844 1.4507
H 0.0972 0.1218 4.0482

19
CC(=O)ON[C@H](CCl)C(=O)O conformer 4, 9.78 kJ/mol
C -1.6301 0.5991 -2.8276
C -0.6226 0.9463 -1.7750
O -0.2909 2.0507 -1.4372
O -0.1115 -0.1800 -1.2256
N 0.9383 0.0986 -0.2752
C 0.7228 -0.8304 0.8211
C -0.6841 -0.8683 1.4099
Cl -1.1852 0.7470 1.9701
C 1.7145 -0.5598 1.9385
O 1.8585 -1.3057 2.8690
O 2.3756 0.5944 1.7954
H -1.1577 0.0076 -3.6082
H -2.0311 1.5157 -3.2442
H -2.4314 0.0054 -2.3932
H 0.7536 1.0566 0.0285
H 0.9393 -1.8377 0.4604
H -0.7052 -1.5378 2.2638
H -1.4000 -1.1857 0.6604
H 2.9473 0.6840 2.5691